**Computed conformers (isolated molecules, atoms numbered as in the SMILES, hydrogens last, machine-learned potential, ±0.1 kcal/mol)**

N#CCC(=O)OCF:

conformer: shape, energy above the lowest (kcal/mol)
1: C2-C3-C4-O5 -135°; C3-C4-O6-C7 177°; C4-O6-C7-F8 -83°, 0.00
2: C2-C3-C4-O5 -7°; C3-C4-O6-C7 175°; C4-O6-C7-F8 -84°, 0.07
3: C2-C3-C4-O5 -1°; C3-C4-O6-C7 180°; C4-O6-C7-F8 180°, 1.65

N#CCC(=O)OCN:

1: C2-C3-C4-O5 -160°; C3-C4-O6-C7 179°; C4-O6-C7-N8 179°; O6-C7-N8-H13 -62°, 0.00
2: C2-C3-C4-O5 1°; C3-C4-O6-C7 180°; C4-O6-C7-N8 -180°; O6-C7-N8-H13 62°, 0.49
3: C2-C3-C4-O5 -146°; C3-C4-O6-C7 176°; C4-O6-C7-N8 -70°; O6-C7-N8-H13 -131°, 1.40
4: C2-C3-C4-O5 6°; C3-C4-O6-C7 -176°; C4-O6-C7-N8 70°; O6-C7-N8-H13 -98°, 1.46

N#CCC(=O)OCc1ccc(C#N)cc1:

1: C2-C3-C4-O5 -147°; C3-C4-O6-C7 -177°; C4-O6-C7-C8 79°; O6-C7-C8-C9 -112°, 0.00
2: C2-C3-C4-O5 -147°; C3-C4-O6-C7 178°; C4-O6-C7-C8 -83°; O6-C7-C8-C9 -77°, 0.02
3: C2-C3-C4-O5 -156°; C3-C4-O6-C7 -179°; C4-O6-C7-C8 173°; O6-C7-C8-C9 -25°, 0.31
4: C2-C3-C4-O5 169°; C3-C4-O6-C7 -180°; C4-O6-C7-C8 -176°; O6-C7-C8-C9 6°, 0.31
5: C2-C3-C4-O5 0°; C3-C4-O6-C7 180°; C4-O6-C7-C8 -180°; O6-C7-C8-C9 -89°, 1.20